Reaction energies (calculated, gas phase, 298.15 K, ±0.02 eV)

reaction                                                       type                                          ΔH (eV)  Gibbs energy of reaction (eV)
[N-]=[N+]=NC=CCN + hydrogen, [H][H] = [N-]=[N+]=NCCCN          hydrogenation of the C=C bond                 -1.176   -0.787
[N-]=[N+]=NC=CCN + hydrogen bromide, Br = [N-]=[N+]=NC(Br)CCN  addition of hydrogen bromide to the C=C bond  -0.706   -0.226
[N-]=[N+]=NC=CCN + acetylene, C#C = NCC=Cn1ccnn1               addition of acetylene to the azide            -2.793   -2.242
[N-]=[N+]=NC=CCN + water, O = [N-]=[N+]=NCC(O)CN               addition of water to the C=C bond             -0.490   0.032